# Geometry (computed, isolated molecules, Å, at the energy minimum)

## CN(C)c1ccc(F)s1, C6H8FNS

17
CN(C)c1ccc(F)s1 C6H8FNS
F 1.993 -2.418 2.666
H -0.454 2.100 -0.870
H -2.857 0.131 -1.108
C 2.239 -0.519 1.215
C -0.523 1.227 -1.532
H 1.780 1.064 -0.265
H -2.338 0.701 0.495
H -2.371 -1.032 0.120
N -0.806 0.005 -0.808
C 1.569 -1.568 1.732
C -2.163 -0.046 -0.289
H -1.321 1.396 -2.251
H 0.414 1.126 -2.075
H 3.241 -0.249 1.506
C 1.435 0.191 0.264
S -0.032 -1.756 1.109
C 0.193 -0.354 0.093

Rotational constants (GHz): 3.320, 0.922, 0.740

## CN(C)c1ccc(N(C)C)s1, C8H14N2S

25
CN(C)c1ccc(N(C)C)s1 C8H14N2S
C -0.677 3.534 0.328
N 0.377 -2.585 0.395
N -1.311 2.295 -0.073
C -1.867 2.362 -1.415
H -0.448 3.501 1.391
H -1.369 4.354 0.148
C 1.601 -3.087 0.986
C 1.122 -0.277 0.984
S -1.104 -0.409 -0.289
H -0.893 -2.889 -1.242
H 2.495 -2.765 0.434
H -2.539 3.216 -1.473
H -1.089 2.467 -2.183
C 0.086 -3.204 -0.889
H 1.682 -2.737 2.013
H 0.831 -2.946 -1.653
C 0.655 1.072 0.855
H 0.069 -4.284 -0.761
H 1.565 -4.173 0.991
H 0.252 3.727 -0.226
H -2.442 1.464 -1.627
H 1.197 1.922 1.235
C -0.530 1.167 0.188
C 0.287 -1.191 0.413
H 2.048 -0.537 1.471

Rotational constants (GHz): 2.434, 0.552, 0.466

## COC(=O)c1ccc(-c2ccccc2)s1, C12H10O2S

25
COC(=O)c1ccc(-c2ccccc2)s1 C12H10O2S
C -0.906 -3.769 -0.768
H 2.999 2.331 4.200
C -0.420 1.113 -1.330
S 0.533 0.197 0.862
C -2.633 -2.668 -2.027
H -2.473 -4.799 -1.814
C 2.780 2.951 3.340
O 1.835 3.898 1.082
O 2.021 2.123 2.453
C -0.357 -0.045 -0.589
H 0.347 3.186 -1.133
C 0.832 1.843 0.473
C -0.936 -1.353 -0.912
C -2.087 -1.434 -1.702
H -3.524 -2.715 -2.637
H -0.916 1.172 -2.286
H -2.564 -0.526 -2.045
C 1.603 2.742 1.337
C -0.353 -2.536 -0.449
H 0.547 -2.489 0.150
H 3.698 3.277 2.857
H 2.200 3.824 3.629
C 0.260 2.191 -0.724
H -0.441 -4.674 -0.405
C -2.045 -3.840 -1.562

Rotational constants (GHz): 1.805, 0.246, 0.220

## COC(=O)c1ccc(C2CC2)s1, C9H10O2S

22
COC(=O)c1ccc(C2CC2)s1 C9H10O2S
S 0.464 0.819 -0.266
H -2.600 0.109 4.737
H 2.793 0.712 -1.952
H 1.087 -1.636 -3.005
C -0.480 0.056 0.952
H 0.672 1.422 -3.089
H -1.354 -1.884 1.272
C 0.474 -0.608 -1.228
H 3.195 -0.368 -3.365
C 2.431 0.107 -2.770
C 1.165 0.531 -3.449
H -2.593 1.684 3.894
C -2.005 0.811 4.164
C 1.157 -0.667 -2.530
O -1.603 0.100 2.988
C -0.859 0.826 2.138
C -0.224 -1.622 -0.618
H -0.335 -2.601 -1.060
C -0.771 -1.243 0.630
H -1.134 1.129 4.729
H 1.066 0.346 -4.507
O -0.547 1.977 2.333

Rotational constants (GHz): 2.622, 0.414, 0.368

## COc1ccc(C(C)C)s1, C8H12OS

22
COc1ccc(C(C)C)s1 C8H12OS
H -0.596 0.377 -3.035
H -2.362 0.433 -3.136
H 2.334 -1.460 1.153
C -0.408 -0.272 -0.381
C 1.393 0.488 1.151
H -1.631 -1.398 -1.629
H -2.926 0.919 -0.118
C 3.261 0.626 2.522
H 3.934 0.264 1.744
H 2.940 -0.211 3.145
C -1.508 0.566 -2.472
C 0.492 -1.245 -0.075
H -3.773 -0.239 -1.145
O 2.140 1.279 1.949
H -3.001 -0.779 0.354
C 1.537 -0.823 0.807
H 3.765 1.368 3.131
H -1.493 1.609 -2.149
S 0.007 1.215 0.418
C -1.614 -0.366 -1.267
C -2.907 -0.105 -0.496
H 0.417 -2.247 -0.472

Rotational constants (GHz): 2.987, 0.627, 0.585

## COc1ccc(C)s1, C6H8OS

16
COc1ccc(C)s1 C6H8OS
H 3.034 -2.256 1.647
H -2.125 0.864 0.678
O 1.991 -1.182 0.305
C -1.652 1.690 -2.043
H -1.868 1.124 -2.948
C -1.199 0.551 0.218
H -1.119 2.595 -2.334
H -2.598 1.985 -1.594
C 2.080 -1.743 1.604
C -0.213 -0.240 0.889
H 1.269 -2.452 1.772
S 0.678 0.227 -1.483
C 0.856 -0.489 0.081
H -0.307 -0.594 1.903
H 2.043 -0.961 2.363
C -0.871 0.882 -1.059

Rotational constants (GHz): 4.729, 1.140, 0.929